Bonds broken and formed (computed, gas phase, 298.15 K, bond dissociation enthalpies in kcal/mol, from a machine-learned potential, ±0.5 kcal/mol):

CN(C=CO)CCCO + hydrogen chloride (Cl) -> OCCCCl + CNC=CO; broken C-N in CN(C=CO)CCCO 62.4, Cl-H in hydrogen chloride (Cl) 103.0; formed C-Cl in OCCCCl 85.8, N-H in CNC=CO 75.0; ΔH 165.4 - 160.8 = 4.6 kcal/mol